**Bond strengths, calculated (isolated molecules, 298.15 K, from a machine-learned potential, ±0.5 kcal/mol)**

N#CCC=CC(=O)CF:

{"bond": "C-H", "radicals_formed": "N#CCC=[C]C(=O)CF + [H]", "bond_dissociation_enthalpy_kcal_per_mol": 111.0}
{"bond": "C-H", "radicals_formed": "N#CC[C]=CC(=O)CF + [H]", "bond_dissociation_enthalpy_kcal_per_mol": 110.6}
{"bond": "C-F", "radicals_formed": "[CH2]C(=O)C=CCC#N + [F]", "bond_dissociation_enthalpy_kcal_per_mol": 102.8}
{"bond": "C-C", "radicals_formed": "[C]#N + [CH2]C=CC(=O)CF", "bond_dissociation_enthalpy_kcal_per_mol": 100.9}
{"bond": "C-C", "radicals_formed": "[CH]=CCC#N + O=[C]CF", "bond_dissociation_enthalpy_kcal_per_mol": 97.8}
{"bond": "C-C", "radicals_formed": "[CH2]C#N + [CH]=CC(=O)CF", "bond_dissociation_enthalpy_kcal_per_mol": 94.6}
{"bond": "C-H", "radicals_formed": "N#CCC=CC(=O)[CH]F + [H]", "bond_dissociation_enthalpy_kcal_per_mol": 90.0}
{"bond": "C-C", "radicals_formed": "N#CCC=C[C]=O + [CH2]F", "bond_dissociation_enthalpy_kcal_per_mol": 83.0}
{"bond": "C-H", "radicals_formed": "N#C[CH]C=CC(=O)CF + [H]", "bond_dissociation_enthalpy_kcal_per_mol": 79.5}

N#CCC=CC(=O)CN:

{"bond": "C-H", "radicals_formed": "N#CCC=[C]C(=O)CN + [H]", "bond_dissociation_enthalpy_kcal_per_mol": 111.5}
{"bond": "C-H", "radicals_formed": "N#CC[C]=CC(=O)CN + [H]", "bond_dissociation_enthalpy_kcal_per_mol": 110.5}
{"bond": "C-C", "radicals_formed": "[C]#N + [CH2]C=CC(=O)CN", "bond_dissociation_enthalpy_kcal_per_mol": 102.4}
{"bond": "N-H", "radicals_formed": "N#CCC=CC(=O)C[NH] + [H]", "bond_dissociation_enthalpy_kcal_per_mol": 100.6}
{"bond": "C-C", "radicals_formed": "[CH]=CCC#N + NC[C]=O", "bond_dissociation_enthalpy_kcal_per_mol": 96.8}
{"bond": "C-C", "radicals_formed": "[CH2]C#N + [CH]=CC(=O)CN", "bond_dissociation_enthalpy_kcal_per_mol": 93.6}
{"bond": "C-H", "radicals_formed": "N#C[CH]C=CC(=O)CN + [H]", "bond_dissociation_enthalpy_kcal_per_mol": 80.1}
{"bond": "C-N", "radicals_formed": "[CH2]C(=O)C=CCC#N + [NH2]", "bond_dissociation_enthalpy_kcal_per_mol": 80.0}
{"bond": "C-C", "radicals_formed": "N#CCC=C[C]=O + [CH2]N", "bond_dissociation_enthalpy_kcal_per_mol": 78.0}
{"bond": "C-H", "radicals_formed": "N#CCC=CC(=O)[CH]N + [H]", "bond_dissociation_enthalpy_kcal_per_mol": 73.7}